Calculated reaction thermochemistry (gas phase, 298.15 K, ±3 kJ/mol)

{"reaction": "CN(C)c1ncc([N+](=O)[O-])c(N)n1 + O → CN(C)c1nccc(N)n1 + O[N+](=O)[O-]", "type": "reverse of the nitration of the aromatic ring with nitric acid", "delta_h_kj_per_mol": 141, "gibbs_energy_of_reaction_kj_per_mol": 136}